Reaction energies (computed, isolated molecules, 298.15 K, ±0.8 kcal/mol)

reaction,reaction enthalpy (kcal/mol),Gibbs energy of reaction (kcal/mol)
FC(F)(F)c1ccc2c(Br)c[nH]c2c1 + ClCl = FC(F)(F)c1cc(Cl)c2c(Br)c[nH]c2c1 + Cl,-26.4,-25.7
FC(F)(F)c1ccc2c(Br)c[nH]c2c1 + C = Cc1ccc2c(Br)c[nH]c2c1 + FC(F)F,6.1,3.6